Calculated positions (Å) and forces (kcal/mol/Å, ±0.2), a distorted molecule. Atoms in the order of the SMILES, hydrogens last

**O/C(=C\F)Cc1ccc(C(F)(F)F)cc1**

Energy above the relaxed shape: 9.9 kcal/mol

23
positions, forces
O -4.134 0.206 0.022 25.4 27.9 3.5
C -2.825 -0.190 0.017 -21.5 124.1 -1.8
C -2.433 -1.395 -0.073 14.5 -90.9 2.2
F -3.405 -2.362 -0.060 8.2 0.2 -3.6
C -1.923 1.053 0.063 7.9 -37.0 -27.4
C -0.456 0.665 0.002 -41.0 17.3 29.5
C 0.215 0.454 1.199 15.1 -2.2 17.2
C 1.562 0.119 1.191 10.4 -6.1 -11.4
C 2.255 -0.006 -0.045 -38.2 7.7 48.9
C 3.703 -0.308 -0.018 4.3 -32.4 -32.9
F 4.445 0.774 0.008 12.5 18.8 6.6
F 4.079 -1.102 0.986 -5.0 6.3 8.2
F 4.050 -0.983 -1.147 -0.9 5.1 2.8
C 1.531 0.228 -1.189 31.3 -7.3 -53.1
C 0.177 0.551 -1.192 24.6 -3.3 -8.9
H -4.699 -0.534 0.027 -21.7 -34.7 -0.3
H -1.424 -1.766 -0.084 -1.1 -0.5 -0.7
H -2.142 1.712 -0.779 -5.5 -5.0 -2.0
H -2.153 1.609 0.934 -3.9 9.5 23.5
H -0.291 0.575 2.167 2.9 -2.5 -13.8
H 2.084 -0.083 2.119 -1.1 2.5 -1.5
H 2.089 0.133 -2.155 -16.8 3.2 19.9
H -0.349 0.739 -2.111 -0.5 -0.7 -4.9